# Geometry (computed, isolated molecules, Å, at the energy minimum)

## C[Si](C)(C)[C@@H]1CCC[C@H](C(F)F)[C@H](O[C@@H](Cl)[C@@H]2CCNC2)C1, C16H30ClF2NOSi

Rotational constants (GHz): 0.305, 0.144, 0.112

52
C16H30ClF2NOSi
C 1.20 0.14 -3.99
H -4.61 0.86 1.97
N 0.76 -1.41 -5.77
O 0.82 -0.60 -1.13
F 3.24 -2.81 1.23
F 1.60 -3.25 -0.14
H 0.90 -3.13 -4.56
H -0.61 -2.23 -4.43
C -2.26 3.11 1.68
C -0.38 0.45 0.67
H 1.10 -1.76 1.96
H -1.45 3.74 2.06
H -0.39 -1.64 0.18
H 1.07 0.64 -6.14
H -3.53 0.22 0.74
H 3.38 -0.42 1.74
H -3.67 -0.59 2.30
C 2.37 -2.24 0.36
H 0.72 2.23 2.37
H 0.70 0.90 -3.40
H 2.00 -1.66 -3.06
C 1.03 -1.27 -3.38
H -3.53 2.00 4.56
C 0.19 -1.30 -2.12
C -3.64 0.38 1.81
H 2.64 1.16 3.34
C -2.52 1.64 4.35
H -1.82 2.37 4.78
H 1.77 -0.34 3.63
Cl -1.48 -0.60 -2.46
H -2.38 0.70 4.88
H 0.28 1.52 3.91
H -1.31 0.51 0.10
C 0.48 -2.13 -4.53
C 0.32 -0.81 0.21
H 0.22 1.30 0.34
H -2.13 3.02 0.60
H 1.73 -1.57 -6.03
H 2.94 -1.81 -0.46
C 1.51 -1.23 1.09
C 1.87 0.50 2.93
H -0.74 -0.44 2.61
H 2.26 0.40 -4.05
C -0.62 0.57 2.18
H -0.04 -2.33 -1.81
Si -2.26 1.44 2.51
H 2.41 0.72 0.83
C 2.36 -0.06 1.59
H -0.46 0.22 -5.38
C 0.60 -0.01 -5.40
H -3.20 3.63 1.85
C 0.55 1.27 2.88

## Cc1ccc(P(=O)(O)O)cc1, C7H9O3P

Rotational constants (GHz): 2.515, 0.546, 0.498

20
C7H9O3P
H 1.89 -1.44 3.15
C 0.63 -0.42 1.73
H 2.47 -1.06 0.82
C 1.48 -0.66 0.65
P -0.71 0.46 -2.56
O -1.33 1.93 -2.57
H -1.31 0.28 2.32
H -2.06 0.77 0.03
O 0.33 0.27 -3.56
C -0.64 0.09 1.49
O -2.02 -0.42 -2.69
H 1.47 0.22 3.60
C 1.09 -0.69 3.13
C -0.21 0.13 -0.88
C 1.06 -0.38 -0.65
H 1.71 -0.57 -1.49
H -0.69 2.57 -2.88
C -1.07 0.37 0.20
H -2.38 -0.41 -3.58
H 0.27 -1.06 3.75

## CO/C(=C/N(N)C(C)C)c1nccc(/C=N/O)n1, C11H17N5O2

Rotational constants (GHz): 0.485, 0.279, 0.186

35
C11H17N5O2
C 0.72 1.12 -1.08
H -2.45 0.67 -4.14
O -5.43 -1.29 1.10
N -4.77 -0.88 -0.05
C 2.09 1.40 -2.96
H 2.58 1.01 2.26
C 1.46 -0.31 3.52
H 0.90 -1.58 0.02
H 0.70 0.43 3.73
C -0.62 0.69 -1.46
H 2.87 -2.00 1.84
H 3.77 -0.76 0.97
N -1.46 0.25 -0.51
C -2.71 -0.05 -0.88
H 0.99 -1.29 3.46
H 1.47 0.76 -3.58
H -0.44 -0.96 0.70
H 2.19 -0.32 4.33
C -3.58 -0.52 0.21
H 4.02 -0.98 2.70
C 3.28 -1.00 1.91
H 2.51 2.20 -3.57
H 2.91 0.82 -2.52
O 1.32 2.02 -1.94
N 0.53 -1.18 0.89
C -3.14 0.09 -2.19
H -6.30 -1.53 0.78
C 2.16 -0.00 2.20
H -3.17 -0.55 1.21
H -4.15 -0.14 -2.48
C 1.41 0.91 0.08
N -0.94 0.84 -2.76
N 1.18 0.05 1.11
H 2.28 1.53 0.21
C -2.19 0.54 -3.10

## C=C[P@@H]C[C@@H]1CO1, C5H9OP

Rotational constants (GHz): 3.901, 1.298, 1.045

16
C5H9OP
H -0.69 3.13 1.09
H 0.37 -1.51 -1.58
H -2.33 2.28 1.19
C -1.33 2.30 0.79
C -0.88 1.36 -0.05
H -1.23 -2.45 0.10
C 0.60 -1.38 -0.53
H 2.45 -0.32 -0.66
C -0.34 -1.95 0.44
H 1.64 -0.19 0.89
H -0.39 -1.51 1.43
P 0.81 1.44 -0.70
H -1.54 0.55 -0.34
O 0.89 -2.62 0.14
C 1.47 -0.21 -0.18
H 0.51 1.07 -2.03